Geometry and vibrations (calculated, gas phase, Å, at the energy minimum)

CO[C@@H](C)Sc1ccccn1, C8H11NOS:

22
C8H11NOS
C -1.4326 0.4245 1.2394
H -3.3902 0.8293 1.9738
C 0.7457 0.5635 -0.5655
H -0.3806 -2.2418 2.7869
C 1.9923 1.0133 -1.0233
C -0.3990 -1.5770 1.9288
H -2.7521 2.0843 0.8895
N 0.0659 -0.4127 -1.1571
S 0.0821 1.3848 0.8505
H -2.1636 1.9582 2.5558
H 2.2215 -1.1044 -3.6505
C -2.5033 1.3922 1.6898
C 0.6126 -0.9822 -2.2400
H 3.4950 0.7422 -2.5221
H 0.6156 -1.2353 1.7115
H 2.5052 1.8086 -0.5014
H -1.6931 -0.0869 0.3111
H -0.7886 -2.1039 1.0556
C 1.8334 -0.6091 -2.7735
O -1.2340 -0.4899 2.2781
H 0.0314 -1.7745 -2.6937
C 2.5363 0.4167 -2.1438

Vibrational wavenumbers, cm⁻¹: 26, 56, 121, 138, 174, 214, 228, 252, 286, 344, 401, 407, 467, 486, 518, 627, 670, 737, 747, 771, 880, 890, 980, 1000, 1007, 1019, 1064, 1094, 1114, 1122, 1152, 1168, 1173, 1184, 1239, 1272, 1289, 1311, 1380, 1418, 1450, 1479, 1489, 1491, 1496, 1504, 1515, 1605, 1630, 3016, 3051, 3067, 3082, 3132, 3147, 3147, 3176, 3189, 3203, 3217
Zero-point energy: 469.6 kJ/mol
Entropy at 298.15 K (vibrations below 60 cm^-1 counted as 60): 436.3 J/(mol K)
Rotational constants (GHz): 1.966, 0.595, 0.535

C=CC[C@@H](CC(F)F)C(=O)O, C7H10F2O2:

21
C7H10F2O2
F -1.7024 -0.8130 -2.2971
H 0.7803 3.2919 -1.1639
H 1.8480 0.7185 0.7663
F -3.4264 -0.9167 -0.9539
C 1.2815 -1.2769 1.2103
C 0.9331 0.1559 0.9496
H -1.8677 0.1599 0.8199
H 2.7203 -2.8156 1.2503
C -0.0105 0.3371 -0.2583
C -0.1611 1.8178 -0.5122
H -1.2393 -1.3716 0.1955
C -1.3670 -0.3127 -0.0248
H 0.4853 -1.9328 1.5425
C -2.2861 -0.2237 -1.2132
O -1.1299 2.4810 -0.2425
C 2.5072 -1.7748 1.0565
H 0.4717 -0.1013 -1.1328
O 0.9485 2.3463 -1.0626
H 3.3291 -1.1491 0.7336
H 0.4486 0.5895 1.8289
H -2.5631 0.7900 -1.4922

Vibrational wavenumbers, cm⁻¹: 36, 46, 53, 78, 108, 135, 182, 275, 280, 342, 359, 436, 503, 528, 580, 590, 623, 682, 755, 834, 862, 928, 947, 978, 1018, 1030, 1077, 1084, 1128, 1144, 1166, 1190, 1240, 1265, 1305, 1327, 1329, 1352, 1370, 1410, 1433, 1445, 1461, 1478, 1497, 1694, 1808, 3029, 3071, 3081, 3100, 3121, 3137, 3144, 3161, 3240, 3767
Zero-point energy: 438.1 kJ/mol
Entropy at 298.15 K (vibrations below 60 cm^-1 counted as 60): 455.4 J/(mol K)
Rotational constants (GHz): 1.173, 0.750, 0.539